Computed tautomeric equilibria (gas phase, 298.15 K, from a machine-learned potential, ±0.4 kcal/mol)

{"tautomer_a": "O=NCC1CNCOC1", "tautomer_b": "ON=CC1CNCOC1", "delta_h_a_to_b_kcal_per_mol": -15.7, "delta_g_a_to_b_kcal_per_mol": -15.1, "b_at_equilibrium": ">99"}
{"tautomer_a": "O=NCC1COC1Cl", "tautomer_b": "ON=CC1COC1Cl", "delta_h_a_to_b_kcal_per_mol": -14.8, "delta_g_a_to_b_kcal_per_mol": -14.7, "b_at_equilibrium": ">99"}